**Bond lengths and angles (calculated, gas phase, atoms numbered as in the SMILES, hydrogens last)**

CC(C)[C@H]1CC[C@@H](S(C)(=O)=O)C1

| bond | length (Å) |
| --- | --- |
| C1-C2 | 1.525 |
| C2-C3 | 1.524 |
| C2-C4 | 1.525 |
| C4-C5 | 1.529 |
| C5-C6 | 1.527 |
| C6-C7 | 1.548 |
| C7-S8 | 1.779 |
| S8-C9 | 1.768 |
| S8=O10 | 1.435 |
| S8=O11 | 1.437 |
| C7-C12 | 1.540 |
| C12-C4 | 1.535 |

| angle | value (degrees) |
| --- | --- |
| C1-C2-C3 | 110.0 |
| C1-C2-C4 | 111.3 |
| C3-C2-C4 | 111.2 |
| C2-C4-C5 | 115.1 |
| C2-C4-C12 | 113.8 |
| C5-C4-C12 | 102.2 |
| C4-C5-C6 | 104.0 |
| C5-C6-C7 | 104.6 |
| C6-C7-S8 | 109.0 |
| C6-C7-C12 | 106.3 |
| S8-C7-C12 | 112.6 |
| C7-S8-C9 | 103.8 |
| C7-S8-O10 | 108.2 |
| C7-S8-O11 | 108.5 |

C[C@H]1CC[C@H](C#N)C1

| bond | length (Å) |
| --- | --- |
| C1-C2 | 1.516 |
| C2-C3 | 1.527 |
| C3-C4 | 1.535 |
| C4-C5 | 1.560 |
| C5-C6 | 1.464 |
| C6#N7 | 1.157 |
| C5-C8 | 1.543 |
| C8-C2 | 1.526 |

| angle | value (degrees) |
| --- | --- |
| C1-C2-C3 | 114.4 |
| C1-C2-C8 | 114.1 |
| C3-C2-C8 | 101.8 |
| C2-C3-C4 | 104.9 |
| C3-C4-C5 | 105.4 |
| C4-C5-C6 | 110.9 |
| C4-C5-C8 | 105.1 |
| C6-C5-C8 | 110.7 |
| C5-C6-N7 | 178.7 |
| C5-C8-C2 | 104.2 |

C[C@H]1CC[C@H](C(=O)O)C1

| bond | length (Å) |
| --- | --- |
| C1-C2 | 1.517 |
| C2-C3 | 1.526 |
| C3-C4 | 1.529 |
| C4-C5 | 1.561 |
| C5-C6 | 1.502 |
| C6=O7 | 1.204 |
| C6-O8 | 1.352 |
| C5-C9 | 1.535 |
| C9-C2 | 1.528 |

| angle | value (degrees) |
| --- | --- |
| C1-C2-C3 | 114.7 |
| C1-C2-C9 | 113.9 |
| C3-C2-C9 | 101.9 |
| C2-C3-C4 | 103.9 |
| C3-C4-C5 | 104.7 |
| C4-C5-C6 | 109.2 |
| C4-C5-C9 | 105.6 |
| C6-C5-C9 | 112.4 |
| C5-C6-O7 | 126.4 |
| C5-C6-O8 | 111.5 |
| O7-C6-O8 | 122.1 |
| C5-C9-C2 | 105.4 |